## Calculated bonds broken and formed (isolated molecules, 298.15 K, bond dissociation enthalpies in kcal/mol, machine-learned potential, ±0.6 kcal/mol)

C#CCC(=NO)c1cccs1 + ClCl (chlorine) → Clc1cccs1 (2-chlorothiophene) + C#CCC(Cl)=NO
Broken: C-C in C#CCC(=NO)c1cccs1 118.0, Cl-Cl in ClCl (chlorine) 57.8
Formed: C-Cl in Clc1cccs1 (2-chlorothiophene) 97.8, C-Cl in C#CCC(Cl)=NO 90.9
ΔH = 175.8 - 188.7 = -12.9 kcal/mol